## Effects of one substituent, calculated (isolated molecules, 298.15 K, machine-learned potential, ±0.5 kcal/mol)

### Bond dissociation enthalpy

{"substituent": "aminomethyl", "molecule": "NCCNS(=O)(=O)c1cccc(CN)c1", "product": "NCCNS(=O)(=O)c1c[c]cc(CN)c1 + [H]", "bond_dissociation_enthalpy_kcal_per_mol": 112.5}
{"substituent": "dimethylamino", "molecule": "CN(C)CNS(=O)(=O)c1cccc(CN)c1", "product": "CN(C)CNS(=O)(=O)c1c[c]cc(CN)c1 + [H]", "bond_dissociation_enthalpy_kcal_per_mol": 112.7}
{"substituent": "tert-butyl", "molecule": "CC(C)(C)CNS(=O)(=O)c1cccc(CN)c1", "product": "CC(C)(C)CNS(=O)(=O)c1c[c]cc(CN)c1 + [H]", "bond_dissociation_enthalpy_kcal_per_mol": 112.8}
{"substituent": "vinyl", "molecule": "C=CCNS(=O)(=O)c1cccc(CN)c1", "product": "C=CCNS(=O)(=O)c1c[c]cc(CN)c1 + [H]", "bond_dissociation_enthalpy_kcal_per_mol": 112.8}
{"substituent": "H", "molecule": "CNS(=O)(=O)c1cccc(CN)c1", "product": "CNS(=O)(=O)c1c[c]cc(CN)c1 + [H]", "bond_dissociation_enthalpy_kcal_per_mol": 112.8}
{"substituent": "methylthio", "molecule": "CSCNS(=O)(=O)c1cccc(CN)c1", "product": "CSCNS(=O)(=O)c1c[c]cc(CN)c1 + [H]", "bond_dissociation_enthalpy_kcal_per_mol": 112.9}
{"substituent": "trifluoromethyl", "molecule": "NCc1cccc(S(=O)(=O)NCC(F)(F)F)c1", "product": "NCc1c[c]cc(S(=O)(=O)NCC(F)(F)F)c1 + [H]", "bond_dissociation_enthalpy_kcal_per_mol": 113.0}
{"substituent": "hydroxy", "molecule": "NCc1cccc(S(=O)(=O)NCO)c1", "product": "NCc1c[c]cc(S(=O)(=O)NCO)c1 + [H]", "bond_dissociation_enthalpy_kcal_per_mol": 113.0}
{"substituent": "hydroxymethyl", "molecule": "NCc1cccc(S(=O)(=O)NCCO)c1", "product": "NCc1c[c]cc(S(=O)(=O)NCCO)c1 + [H]", "bond_dissociation_enthalpy_kcal_per_mol": 113.0}
{"substituent": "fluoro", "molecule": "NCc1cccc(S(=O)(=O)NCF)c1", "product": "NCc1c[c]cc(S(=O)(=O)NCF)c1 + [H]", "bond_dissociation_enthalpy_kcal_per_mol": 113.1}
{"substituent": "bromo", "molecule": "NCc1cccc(S(=O)(=O)NCBr)c1", "product": "NCc1c[c]cc(S(=O)(=O)NCBr)c1 + [H]", "bond_dissociation_enthalpy_kcal_per_mol": 113.2}
{"substituent": "methylsulfonyl", "molecule": "CS(=O)(=O)CNS(=O)(=O)c1cccc(CN)c1", "product": "CS(=O)(=O)CNS(=O)(=O)c1c[c]cc(CN)c1 + [H]", "bond_dissociation_enthalpy_kcal_per_mol": 113.2}

### Proton affinity

{"substituent": "acetyl", "molecule": "CC(=O)Cc1cc(C(C)=O)no1", "product": "CC(=O)Cc1cc(C(C)=O)[nH+]o1", "proton_affinity_kcal_per_mol": 207.3}
{"substituent": "H", "molecule": "CC(=O)Cc1ccno1", "product": "CC(=O)Cc1cc[nH+]o1", "proton_affinity_kcal_per_mol": 209.0}
{"substituent": "4-cyanophenyl", "molecule": "CC(=O)Cc1cc(-c2ccc(C#N)cc2)no1", "product": "CC(=O)Cc1cc(-c2ccc(C#N)cc2)[nH+]o1", "proton_affinity_kcal_per_mol": 209.4}
{"substituent": "ethynyl", "molecule": "C#Cc1cc(CC(C)=O)on1", "product": "C#Cc1cc(CC(C)=O)o[nH+]1", "proton_affinity_kcal_per_mol": 209.8}
{"substituent": "dihydroxyboryl", "molecule": "CC(=O)Cc1cc(B(O)O)no1", "product": "CC(=O)Cc1cc(B(O)O)[nH+]o1", "proton_affinity_kcal_per_mol": 214.0}
{"substituent": "cyclopropyl", "molecule": "CC(=O)Cc1cc(C2CC2)no1", "product": "CC(=O)Cc1cc(C2CC2)[nH+]o1", "proton_affinity_kcal_per_mol": 216.4}
{"substituent": "2-oxopropyl", "molecule": "CC(=O)Cc1cc(CC(C)=O)on1", "product": "CC(=O)Cc1cc(CC(C)=O)o[nH+]1", "proton_affinity_kcal_per_mol": 220.1}

{"substituent": "nitro", "molecule": "CCOC(=O)C(O)[N+](=O)[O-]", "product": "CCOC(=[OH+])C(O)[N+](=O)[O-]", "proton_affinity_kcal_per_mol": 189.5}
{"substituent": "fluoro", "molecule": "CCOC(=O)C(O)F", "product": "CCOC(=[OH+])C(O)F", "proton_affinity_kcal_per_mol": 192.7}
{"substituent": "trifluoromethyl", "molecule": "CCOC(=O)C(O)C(F)(F)F", "product": "CCOC(=[OH+])C(O)C(F)(F)F", "proton_affinity_kcal_per_mol": 193.5}
{"substituent": "bromo", "molecule": "CCOC(=O)C(O)Br", "product": "CCOC(=[OH+])C(O)Br", "proton_affinity_kcal_per_mol": 194.9}
{"substituent": "carboxy", "molecule": "CCOC(=O)C(O)C(=O)O", "product": "CCOC(=[OH+])C(O)C(=O)O", "proton_affinity_kcal_per_mol": 199.9}
{"substituent": "mercapto", "molecule": "CCOC(=O)C(O)S", "product": "CCOC(=[OH+])C(O)S", "proton_affinity_kcal_per_mol": 199.9}
{"substituent": "vinyl", "molecule": "C=CC(O)C(=O)OCC", "product": "C=CC(O)C(=[OH+])OCC", "proton_affinity_kcal_per_mol": 203.3}
{"substituent": "hydroxymethyl", "molecule": "CCOC(=O)C(O)CO", "product": "CCOC(=[OH+])C(O)CO", "proton_affinity_kcal_per_mol": 203.5}
{"substituent": "acetoxy", "molecule": "CCOC(=O)C(O)OC(C)=O", "product": "CCOC(=[OH+])C(O)OC(C)=O", "proton_affinity_kcal_per_mol": 203.9}
{"substituent": "methoxycarbonyl", "molecule": "CCOC(=O)C(O)C(=O)OC", "product": "CCOC(=[OH+])C(O)C(=O)OC", "proton_affinity_kcal_per_mol": 205.3}
{"substituent": "cyclopropyl", "molecule": "CCOC(=O)C(O)C1CC1", "product": "CCOC(=[OH+])C(O)C1CC1", "proton_affinity_kcal_per_mol": 205.8}
{"substituent": "phenyl", "molecule": "CCOC(=O)C(O)c1ccccc1", "product": "CCOC(=[OH+])C(O)c1ccccc1", "proton_affinity_kcal_per_mol": 206.5}